Computed electron affinities of radicals (isolated molecules, 298.15 K, ±0.019 eV):

radical	anion	electron affinity (eV)
C=CC(=C)[NH]	C=CC(=C)[NH-]	1.409
C=CC(=C)[CH]C(C)=O	C=CC(=C)[CH-]C(C)=O	1.833
[CH2]C(=O)CC(=C)C=C	C=CC(=C)CC([CH2-])=O	1.914
C=CC(=C)C[O]	C=CC(=C)C[O-]	2.031